**Isomers (computed, gas phase, 298.15 K)**

**C15H20 (±1 kJ/mol)**

isomer: ΔH relative to the lowest isomer listed (kJ/mol)
Cc1ccc(/C=C/C=C/C(C)(C)C)cc1: 0.0
Cc1ccc(/C=C\C=C\C(C)(C)C)cc1: 9.2
Cc1ccc(/C=C/C=C\C(C)(C)C)cc1: 16.0
Cc1ccc(/C=C\C=C/C(C)(C)C)cc1: 27.2

**C14H14N2O2 (±3 kJ/mol)**

NCc1ccccc1C(=O)Nc1cccc(O)c1: 0.0
C=C[C@H](NC(C)=O)O/C=C\c1ccc(C#N)cc1: 155.5
Nc1ccc(CCc2ccc([N+](=O)[O-])cc2)cc1: 279.5

**C7H16OSi (±0.8 kJ/mol)**

COC/C=C/[Si](C)(C)C: 0.0
COC/C=C\[Si](C)(C)C: 2.5

**C12H24N2O2 (±1.1 kJ/mol)**

N[C@H]1CC[C@](CCO)(NC2CCCC2)CO1: 0.0
N[C@H]1CC[C@@](CCO)(NC2CCCC2)CO1: 10.8